Bonds broken and formed (calculated, isolated molecules, 298.15 K, bond dissociation enthalpies in kJ/mol, ±2 kJ/mol)

CC(C)(C)C1CCCC(Cc2ccccc2)O1 + hydrogen sulfide (S) → SC1CCCC(Cc2ccccc2)O1 + isobutane (CC(C)C)
Broken: C-C in CC(C)(C)C1CCCC(Cc2ccccc2)O1 356, S-H in hydrogen sulfide (S) 380
Formed: C-S in SC1CCCC(Cc2ccccc2)O1 304, C-H in isobutane (CC(C)C) 405
ΔH = 736 - 709 = 27 kJ/mol

COCSCC(C)(C)C + hydrogen ([H][H]) → COCS + neopentane (CC(C)(C)C)
Broken: S-C in COCSCC(C)(C)C 313, H-H in hydrogen ([H][H]) 435
Formed: S-H in COCS 365, C-H in neopentane (CC(C)(C)C) 429
ΔH = 748 - 794 = -46 kJ/mol